Conformers of COC(=O)C/C(=N\CC(C)C)OC (calculated, isolated molecules, atoms numbered as in the SMILES, hydrogens last, from a machine-learned potential, ±0.4 kJ/mol)

conformer: shape, ΔE (kJ/mol)
- 1: C1-O2-C3-O4 0°; O2-C3-C5-C6 174°; C3-C5-C6-N7 87°; C6-N7-C8-C9 -170°; N7-C8-C9-C10 -174°, 0.0
- 2: C1-O2-C3-O4 0°; O2-C3-C5-C6 171°; C3-C5-C6-N7 84°; C6-N7-C8-C9 -178°; N7-C8-C9-C10 -62°, 0.1
- 3: C1-O2-C3-O4 1°; O2-C3-C5-C6 176°; C3-C5-C6-N7 86°; C6-N7-C8-C9 -173°; N7-C8-C9-C10 62°, 1.0
- 4: C1-O2-C3-O4 0°; O2-C3-C5-C6 177°; C3-C5-C6-N7 86°; C6-N7-C8-C9 97°; N7-C8-C9-C10 -178°, 2.0